Reaction enthalpies from bond strengths, calculated (isolated molecules, 298.15 K, bond dissociation enthalpies in kcal/mol, machine-learned potential, ±0.6 kcal/mol)

C=CC(F)CC(C=C)c1ccc(Cl)cc1 + hydrogen, [H][H] → chlorobenzene, Clc1ccccc1 + C=CCCC(F)C=C
Broken: C-C in C=CC(F)CC(C=C)c1ccc(Cl)cc1 89.2, H-H in hydrogen, [H][H] 104.1
Formed: C-H in chlorobenzene, Clc1ccccc1 113.4, C-H in C=CCCC(F)C=C 85.9
ΔH = 193.3 - 199.3 = -6.0 kcal/mol